## Computed conformers (isolated molecules, atoms numbered as in the SMILES, hydrogens last, from a machine-learned potential, ±0.1 kcal/mol)

### CS(=O)(=O)[C@H](N)CC1CC1

| conformer | shape | relative energy (kcal/mol) |
| --- | --- | --- |
| 1 | C1-S2-C5-N6 -172°; S2-C5-N6-H15 56°; S2-C5-C7-C8 -172°; C5-C7-C8-C9 156° | 0.00 |
| 2 | C1-S2-C5-N6 -59°; S2-C5-N6-H15 -70°; S2-C5-C7-C8 -174°; C5-C7-C8-C9 81° | 0.35 |
| 3 | C1-S2-C5-N6 71°; S2-C5-N6-H15 48°; S2-C5-C7-C8 -162°; C5-C7-C8-C9 86° | 0.45 |
| 4 | C1-S2-C5-N6 -157°; S2-C5-N6-H15 -70°; S2-C5-C7-C8 -67°; C5-C7-C8-C9 98° | 0.52 |
| 5 | C1-S2-C5-N6 -178°; S2-C5-N6-H15 -66°; S2-C5-C7-C8 68°; C5-C7-C8-C9 85° | 0.62 |

### CS(=O)(=O)c1ccc2ccc(N)cc2n1

| conformer | shape | relative energy (kcal/mol) |
| --- | --- | --- |
| 1 | C1-S2-C5-C6 141°; C10-C11-N12-H23 28° | 0.00 |
| 2 | C1-S2-C5-C6 141°; C10-C11-N12-H23 -28° | 0.10 |

### Cc1ccc(Cc2cccc(CO)c2)cc1

| conformer | shape | relative energy (kcal/mol) |
| --- | --- | --- |
| 1 | C4-C5-C6-C7 64°; C5-C6-C7-C8 -124°; C10-C11-C12-O13 54°; C11-C12-O13-H29 54° | 0.00 |
| 2 | C4-C5-C6-C7 -68°; C5-C6-C7-C8 -61°; C10-C11-C12-O13 128°; C11-C12-O13-H29 -55° | 0.10 |
| 3 | C4-C5-C6-C7 -119°; C5-C6-C7-C8 46°; C10-C11-C12-O13 -129°; C11-C12-O13-H29 54° | 0.10 |
| 4 | C4-C5-C6-C7 100°; C5-C6-C7-C8 -24°; C10-C11-C12-O13 56°; C11-C12-O13-H29 53° | 0.33 |
| 5 | C4-C5-C6-C7 113°; C5-C6-C7-C8 -67°; C10-C11-C12-O13 -64°; C11-C12-O13-H29 -52° | 0.37 |

### C=C[C@H](Cc1ccncc1)N=O

| conformer | shape | relative energy (kcal/mol) |
| --- | --- | --- |
| 1 | C1-C2-C3-C4 -116°; C2-C3-C4-C5 69°; C3-C4-C5-C6 -94°; C2-C3-N11-O12 -129° | 0.00 |
| 2 | C1-C2-C3-C4 -125°; C2-C3-C4-C5 175°; C3-C4-C5-C6 -88°; C2-C3-N11-O12 -121° | 0.14 |
| 3 | C1-C2-C3-C4 -119°; C2-C3-C4-C5 72°; C3-C4-C5-C6 -96°; C2-C3-N11-O12 107° | 0.56 |
| 4 | C1-C2-C3-C4 -114°; C2-C3-C4-C5 -54°; C3-C4-C5-C6 -83°; C2-C3-N11-O12 -1° | 0.60 |
| 5 | C1-C2-C3-C4 6°; C2-C3-C4-C5 176°; C3-C4-C5-C6 92°; C2-C3-N11-O12 -94° | 0.70 |

### COC[C@H]1CCC=C[C@@H]1CC#N

| conformer | shape | relative energy (kcal/mol) |
| --- | --- | --- |
| 1 | C1-O2-C3-C4 176°; O2-C3-C4-C5 -69°; C8-C9-C10-C11 -68° | 0.00 |
| 2 | C1-O2-C3-C4 179°; O2-C3-C4-C5 175°; C8-C9-C10-C11 62° | 0.14 |
| 3 | C1-O2-C3-C4 -175°; O2-C3-C4-C5 176°; C8-C9-C10-C11 -62° | 0.21 |
| 4 | C1-O2-C3-C4 -79°; O2-C3-C4-C5 172°; C8-C9-C10-C11 -68° | 0.43 |
| 5 | C1-O2-C3-C4 179°; O2-C3-C4-C5 54°; C8-C9-C10-C11 171° | 0.60 |

### C=CC[C@H](C)P(C)(C)=O

| conformer | shape | relative energy (kcal/mol) |
| --- | --- | --- |
| 1 | C1-C2-C3-C4 118°; C2-C3-C4-C5 -65°; C3-C4-P6-C7 76° | 0.00 |
| 2 | C1-C2-C3-C4 119°; C2-C3-C4-C5 -66°; C3-C4-P6-C7 50° | 0.45 |
| 3 | C1-C2-C3-C4 -107°; C2-C3-C4-C5 68°; C3-C4-P6-C7 94° | 0.57 |
| 4 | C1-C2-C3-C4 109°; C2-C3-C4-C5 57°; C3-C4-P6-C7 -159° | 0.74 |
| 5 | C1-C2-C3-C4 -111°; C2-C3-C4-C5 -63°; C3-C4-P6-C7 -172° | 0.76 |